Isomers, calculated (isolated molecules, 298.15 K)

**C11H13N (±2 kJ/mol)**

isomer: relative enthalpy (kJ/mol)
CC#Cc1ccc(N(C)C)cc1: 210
CC#CCc1cccc(CN)c1: 186
C=CC[C@@H]1C[C@H]1c1ccncc1: 177
C=CCN/C=C/c1ccccc1: 148
Nc1ccc(/C=C/C2CC2)cc1: 144
C=C/C(Cc1ccccc1)=N/C: 134
C=C(C)/C=C/c1ccc(N)cc1: 86
CC(C)c1ccc2cc[nH]c2c1: 0

**C14H20N2O3S2 (±1.3 kJ/mol)**

CS[C@@H]1C[C@@H](C#N)[C@@H](C#CNC(C)=O)[C@H](C)[C@H]1S(C)(=O)=O: 13
CS[C@@H]1C[C@@H](C#N)[C@@H](C#CNC(C)=O)[C@@H](C)[C@H]1S(C)(=O)=O: 8
CS[C@@H]1C[C@@H](C#N)[C@H](C#CNC(C)=O)[C@@H](C)[C@H]1S(C)(=O)=O: 0

**C8H9NO4 (±1 kJ/mol)**

CC(=O)O[C@@H]1COC(=O)[C@H]1CC#N: 4
CC(=O)O[C@@H]1COC(=O)[C@@H]1CC#N: 0

**C5H6F2O (±0.8 kJ/mol)**

CC(=O)/C=C\C(F)F: 9
CC(=O)/C=C/C(F)F: 0